Conformers, computed (isolated molecules, atoms numbered as in the SMILES, hydrogens last, ±0.1 kcal/mol)

C=C(/C=C/C#N)CO

{"conformer": "1", "shape": "C1-C2-C3-C4 178°; C1-C2-C7-O8 -119°; C2-C7-O8-H15 58°", "relative_energy_kcal_per_mol": 0.00}
{"conformer": "2", "shape": "C1-C2-C3-C4 178°; C1-C2-C7-O8 4°; C2-C7-O8-H15 70°", "relative_energy_kcal_per_mol": 0.65}
{"conformer": "3", "shape": "C1-C2-C3-C4 180°; C1-C2-C7-O8 0°; C2-C7-O8-H15 179°", "relative_energy_kcal_per_mol": 0.71}
{"conformer": "4", "shape": "C1-C2-C3-C4 178°; C1-C2-C7-O8 -120°; C2-C7-O8-H15 176°", "relative_energy_kcal_per_mol": 1.20}
{"conformer": "5", "shape": "C1-C2-C3-C4 -32°; C1-C2-C7-O8 -118°; C2-C7-O8-H15 64°", "relative_energy_kcal_per_mol": 2.71}

C=C(/C=C/C#N)OC

{"conformer": "1", "shape": "C1-C2-C3-C4 -180°; C1-C2-O7-C8 0°", "relative_energy_kcal_per_mol": 0.00}
{"conformer": "2", "shape": "C1-C2-C3-C4 -28°; C1-C2-O7-C8 0°", "relative_energy_kcal_per_mol": 3.27}
{"conformer": "3", "shape": "C1-C2-C3-C4 -37°; C1-C2-O7-C8 131°", "relative_energy_kcal_per_mol": 7.24}

C=C(/C=C/C#N)SC

{"conformer": "1", "shape": "C1-C2-C3-C4 -169°; C1-C2-S7-C8 -113°", "relative_energy_kcal_per_mol": 0.00}
{"conformer": "2", "shape": "C1-C2-C3-C4 -43°; C1-C2-S7-C8 135°", "relative_energy_kcal_per_mol": 1.84}
{"conformer": "3", "shape": "C1-C2-C3-C4 -33°; C1-C2-S7-C8 -121°", "relative_energy_kcal_per_mol": 3.77}

C=C(/C=C/C#N)c1ccc(C(F)(F)F)cc1

{"conformer": "1", "shape": "C1-C2-C3-C4 180°; C1-C2-C7-C8 -90°; C9-C10-C11-F12 -31°", "relative_energy_kcal_per_mol": 0.00}
{"conformer": "2", "shape": "C1-C2-C3-C4 180°; C1-C2-C7-C8 -89°; C9-C10-C11-F12 -89°", "relative_energy_kcal_per_mol": 0.01}
{"conformer": "3", "shape": "C1-C2-C3-C4 38°; C1-C2-C7-C8 -147°; C9-C10-C11-F12 46°", "relative_energy_kcal_per_mol": 1.27}

C=C(/C=C\C#N)c1ccc(C(F)(F)F)cc1

{"conformer": "1", "shape": "C1-C2-C3-C4 -39°; C1-C2-C7-C8 -35°; C9-C10-C11-F12 -108°", "relative_energy_kcal_per_mol": 0.00}
{"conformer": "2", "shape": "C1-C2-C3-C4 -180°; C1-C2-C7-C8 -91°; C9-C10-C11-F12 -31°", "relative_energy_kcal_per_mol": 0.19}
{"conformer": "3", "shape": "C1-C2-C3-C4 -32°; C1-C2-C7-C8 46°; C9-C10-C11-F12 25°", "relative_energy_kcal_per_mol": 1.03}

C=C(/C=C\C#N)c1ccc([N+](=O)[O-])cc1

{"conformer": "1", "shape": "C1-C2-C3-C4 -39°; C1-C2-C7-C8 -34°; C9-C10-N11-O12 -179°", "relative_energy_kcal_per_mol": 0.00}
{"conformer": "2", "shape": "C1-C2-C3-C4 -180°; C1-C2-C7-C8 -91°; C9-C10-N11-O12 0°", "relative_energy_kcal_per_mol": 0.05}